## Computed bond dissociation enthalpies (isolated molecules, 298.15 K, machine-learned potential, ±0.03 eV)

### CS(=O)(=O)c1nc2ccc(CN)cc2[nH]1

bond: radicals formed | bond dissociation enthalpy (eV)
C-S: methyl radical, [CH3] + NCc1ccc2nc([S](=O)=O)[nH]c2c1 | 3.220
C-S: C[S](=O)=O + NCc1ccc2n[c][nH]c2c1 | 3.619
C-C: CS(=O)(=O)c1nc2cc[c]cc2[nH]1 + [CH2]N | 4.171
C-N: [CH2]c1ccc2nc(S(C)(=O)=O)[nH]c2c1 + amino radical, [NH2] | 3.176
C-H: [CH2]S(=O)(=O)c1nc2ccc(CN)cc2[nH]1 + hydrogen atom, [H] | 4.544
C-H: CS(=O)(=O)c1nc2[c]cc(CN)cc2[nH]1 + hydrogen atom, [H] | 4.976
C-H: CS(=O)(=O)c1nc2c[c]c(CN)cc2[nH]1 + hydrogen atom, [H] | 4.902
C-H: CS(=O)(=O)c1nc2ccc([CH]N)cc2[nH]1 + hydrogen atom, [H] | 3.458
N-H: CS(=O)(=O)c1nc2ccc(C[NH])cc2[nH]1 + hydrogen atom, [H] | 4.329
C-H: CS(=O)(=O)c1nc2ccc(CN)[c]c2[nH]1 + hydrogen atom, [H] | 4.964
N-H: CS(=O)(=O)C1=Nc2ccc(CN)cc2[N]1 + hydrogen atom, [H] | 4.439

### CS(=O)(=O)c1nc2ccc(N)cc2[nH]1

C-S: methyl radical, [CH3] + Nc1ccc2nc([S](=O)=O)[nH]c2c1 | 3.206
C-S: C[S](=O)=O + Nc1ccc2n[c][nH]c2c1 | 3.645
C-N: CS(=O)(=O)c1nc2cc[c]cc2[nH]1 + amino radical, [NH2] | 4.524
C-H: [CH2]S(=O)(=O)c1nc2ccc(N)cc2[nH]1 + hydrogen atom, [H] | 4.533
C-H: CS(=O)(=O)c1nc2[c]cc(N)cc2[nH]1 + hydrogen atom, [H] | 4.977
C-H: CS(=O)(=O)c1nc2c[c]c(N)cc2[nH]1 + hydrogen atom, [H] | 4.930
N-H: CS(=O)(=O)c1nc2ccc([NH])cc2[nH]1 + hydrogen atom, [H] | 3.906
C-H: CS(=O)(=O)c1nc2ccc(N)[c]c2[nH]1 + hydrogen atom, [H] | 4.982
N-H: CS(=O)(=O)C1=Nc2ccc(N)cc2[N]1 + hydrogen atom, [H] | 4.080

### CS(=O)(=O)c1nc2ccc(O)cc2[nH]1

C-S: methyl radical, [CH3] + O=[S](=O)c1nc2ccc(O)cc2[nH]1 | 3.218
C-S: C[S](=O)=O + Oc1ccc2n[c][nH]c2c1 | 3.623
C-O: CS(=O)(=O)c1nc2cc[c]cc2[nH]1 + hydroxyl radical, [OH] | 4.830
C-H: [CH2]S(=O)(=O)c1nc2ccc(O)cc2[nH]1 + hydrogen atom, [H] | 4.540
C-H: CS(=O)(=O)c1nc2[c]cc(O)cc2[nH]1 + hydrogen atom, [H] | 4.987
C-H: CS(=O)(=O)c1nc2c[c]c(O)cc2[nH]1 + hydrogen atom, [H] | 4.932
O-H: CS(=O)(=O)c1nc2ccc([O])cc2[nH]1 + hydrogen atom, [H] | 3.725
C-H: CS(=O)(=O)c1nc2ccc(O)[c]c2[nH]1 + hydrogen atom, [H] | 4.992
N-H: CS(=O)(=O)C1=Nc2ccc(O)cc2[N]1 + hydrogen atom, [H] | 4.285

### CS(=O)(=O)c1nc2ccccc2[nH]1

C-S: methyl radical, [CH3] + O=[S](=O)c1nc2ccccc2[nH]1 | 3.228
C-S: C[S](=O)=O + [c]1nc2ccccc2[nH]1 | 3.611
C-H: [CH2]S(=O)(=O)c1nc2ccccc2[nH]1 + hydrogen atom, [H] | 4.546
C-H: CS(=O)(=O)c1nc2[c]cccc2[nH]1 + hydrogen atom, [H] | 4.983
C-H: CS(=O)(=O)c1nc2c[c]ccc2[nH]1 + hydrogen atom, [H] | 4.914
C-H: CS(=O)(=O)c1nc2cc[c]cc2[nH]1 + hydrogen atom, [H] | 4.913
C-H: CS(=O)(=O)c1nc2ccc[c]c2[nH]1 + hydrogen atom, [H] | 4.948
N-H: CS(=O)(=O)C1=Nc2ccccc2[N]1 + hydrogen atom, [H] | 4.466

### CSc1ccc2nc(-c3ccccc3)[nH]c2c1

C-S: methyl radical, [CH3] + [S]c1ccc2nc(-c3ccccc3)[nH]c2c1 | 2.796
C-S: C[S] + [c]1ccc2nc(-c3ccccc3)[nH]c2c1 | 3.734
C-C: CSc1ccc2n[c][nH]c2c1 + phenyl radical, [c]1ccccc1 | 5.400
C-H: [CH2]Sc1ccc2nc(-c3ccccc3)[nH]c2c1 + hydrogen atom, [H] | 4.037
C-H: CSc1[c]cc2nc(-c3ccccc3)[nH]c2c1 + hydrogen atom, [H] | 4.871
C-H: CSc1c[c]c2nc(-c3ccccc3)[nH]c2c1 + hydrogen atom, [H] | 4.961
C-H: CSc1ccc2nc(-c3[c]cccc3)[nH]c2c1 + hydrogen atom, [H] | 4.830
C-H: CSc1ccc2nc(-c3c[c]ccc3)[nH]c2c1 + hydrogen atom, [H] | 4.877
C-H: CSc1ccc2nc(-c3cc[c]cc3)[nH]c2c1 + hydrogen atom, [H] | 4.902
N-H: CSc1ccc2c(c1)[N]C(c1ccccc1)=N2 + hydrogen atom, [H] | 3.971
C-H: CSc1[c]c2[nH]c(-c3ccccc3)nc2cc1 + hydrogen atom, [H] | 4.949

### CSc1ccc2nc(C#N)[nH]c2c1

C-S: methyl radical, [CH3] + N#Cc1nc2ccc([S])cc2[nH]1 | 2.874
C-S: C[S] + N#Cc1nc2cc[c]cc2[nH]1 | 3.727
C-C: CSc1ccc2n[c][nH]c2c1 + [C]#N | 5.753
C-H: [CH2]Sc1ccc2nc(C#N)[nH]c2c1 + hydrogen atom, [H] | 4.040
C-H: CSc1[c]cc2nc(C#N)[nH]c2c1 + hydrogen atom, [H] | 4.864
C-H: CSc1c[c]c2nc(C#N)[nH]c2c1 + hydrogen atom, [H] | 4.982
N-H: CSc1ccc2c(c1)[N]C(C#N)=N2 + hydrogen atom, [H] | 4.365
C-H: CSc1[c]c2[nH]c(C#N)nc2cc1 + hydrogen atom, [H] | 4.890

### CSc1ccc2nc(C(=O)O)[nH]c2c1

C-S: methyl radical, [CH3] + O=C(O)c1nc2ccc([S])cc2[nH]1 | 2.874
C-S: C[S] + O=C(O)c1nc2cc[c]cc2[nH]1 | 3.725
C-C: CSc1ccc2n[c][nH]c2c1 + O=[C]O | 4.824
C-O: CSc1ccc2nc([C]=O)[nH]c2c1 + hydroxyl radical, [OH] | 4.895
C-H: [CH2]Sc1ccc2nc(C(=O)O)[nH]c2c1 + hydrogen atom, [H] | 4.038
C-H: CSc1[c]cc2nc(C(=O)O)[nH]c2c1 + hydrogen atom, [H] | 4.865
C-H: CSc1c[c]c2nc(C(=O)O)[nH]c2c1 + hydrogen atom, [H] | 4.973
O-H: CSc1ccc2nc(C([O])=O)[nH]c2c1 + hydrogen atom, [H] | 4.938
N-H: CSc1ccc2c(c1)[N]C(C(=O)O)=N2 + hydrogen atom, [H] | 4.319
C-H: CSc1[c]c2[nH]c(C(=O)O)nc2cc1 + hydrogen atom, [H] | 4.892

### CSc1ccc2nc(C(C)(C)C)[nH]c2c1

C-S: methyl radical, [CH3] + CC(C)(C)c1nc2ccc([S])cc2[nH]1 | 2.795
C-S: C[S] + CC(C)(C)c1nc2cc[c]cc2[nH]1 | 3.739
C-C: CSc1ccc2n[c][nH]c2c1 + tert-butyl radical, C[C](C)C | 4.623
C-C: CSc1ccc2nc([C](C)C)[nH]c2c1 + methyl radical, [CH3] | 3.243
C-H: [CH2]Sc1ccc2nc(C(C)(C)C)[nH]c2c1 + hydrogen atom, [H] | 4.056
C-H: CSc1[c]cc2nc(C(C)(C)C)[nH]c2c1 + hydrogen atom, [H] | 4.878
C-H: CSc1c[c]c2nc(C(C)(C)C)[nH]c2c1 + hydrogen atom, [H] | 4.957
C-H: [CH2]C(C)(C)c1nc2ccc(SC)cc2[nH]1 + hydrogen atom, [H] | 4.420
N-H: CSc1ccc2c(c1)[N]C(C(C)(C)C)=N2 + hydrogen atom, [H] | 4.009
C-H: CSc1[c]c2[nH]c(C(C)(C)C)nc2cc1 + hydrogen atom, [H] | 4.896